Reaction energies (calculated, isolated molecules, 298.15 K, from a machine-learned potential, ±2 kJ/mol)

{"reaction": "CC(F)F + OCCBr -> OCC(Br)C(F)F + methane (C)", "type": "reverse of the exchange of groups with methane", "reaction_enthalpy_kj_per_mol": -2, "gibbs_energy_of_reaction_kj_per_mol": 8}
{"reaction": "OCC(Cl)C(F)F + hydrogen bromide (Br) -> OCC(Br)C(F)F + hydrogen chloride (Cl)", "type": "reverse of the exchange of bromine for chlorine", "reaction_enthalpy_kj_per_mol": -8, "gibbs_energy_of_reaction_kj_per_mol": -8}
{"reaction": "OC(Cl)C(Br)C(F)F + hydrogen chloride (Cl) -> OCC(Br)C(F)F + chlorine (ClCl)", "type": "reverse of the chlorination of a saturated carbon", "reaction_enthalpy_kj_per_mol": 130, "gibbs_energy_of_reaction_kj_per_mol": 127}
{"reaction": "C=C(Br)C(F)F + water (O) -> OCC(Br)C(F)F", "type": "reverse of the loss of water", "reaction_enthalpy_kj_per_mol": -52, "gibbs_energy_of_reaction_kj_per_mol": -5}
{"reaction": "OCC=C1CC1 + hydrogen bromide (Br) -> OCC(Br)C1CC1", "type": "reverse of the loss of hydrogen bromide", "reaction_enthalpy_kj_per_mol": -123, "gibbs_energy_of_reaction_kj_per_mol": -75}
{"reaction": "C=C(Br)C1CC1 + water (O) -> OCC(Br)C1CC1", "type": "reverse of the loss of water", "reaction_enthalpy_kj_per_mol": -45, "gibbs_energy_of_reaction_kj_per_mol": 3}
{"reaction": "NC(CO)C1CC1 + hydrogen bromide (Br) -> OCC(Br)C1CC1 + ammonia (N)", "type": "reverse of the exchange of bromine for amino", "reaction_enthalpy_kj_per_mol": -17, "gibbs_energy_of_reaction_kj_per_mol": -20}
{"reaction": "BrCC1CC1 + ethanol (CCO) -> OCC(Br)C1CC1 + methane (C)", "type": "reverse of the exchange of groups with methane", "reaction_enthalpy_kj_per_mol": -27, "gibbs_energy_of_reaction_kj_per_mol": -16}
{"reaction": "C=C(Br)C1CCC1 + water (O) -> OCC(Br)C1CCC1", "type": "reverse of the loss of water", "reaction_enthalpy_kj_per_mol": -45, "gibbs_energy_of_reaction_kj_per_mol": 2}
{"reaction": "OC=CC1CCC1 + hydrogen bromide (Br) -> OCC(Br)C1CCC1", "type": "reverse of the loss of hydrogen bromide", "reaction_enthalpy_kj_per_mol": -68, "gibbs_energy_of_reaction_kj_per_mol": -22}
{"reaction": "NC(CO)C1CCC1 + hydrogen bromide (Br) -> OCC(Br)C1CCC1 + ammonia (N)", "type": "reverse of the exchange of bromine for amino", "reaction_enthalpy_kj_per_mol": -21, "gibbs_energy_of_reaction_kj_per_mol": -24}
{"reaction": "OCC(Br)C1(Cl)CCC1 + hydrogen chloride (Cl) -> OCC(Br)C1CCC1 + chlorine (ClCl)", "type": "reverse of the chlorination of a saturated carbon", "reaction_enthalpy_kj_per_mol": 127, "gibbs_energy_of_reaction_kj_per_mol": 123}
{"reaction": "CC(CO)C(CO)CO -> C=C(C)C(CO)CO + water (O)", "type": "reverse of the addition of water to the C=C bond", "reaction_enthalpy_kj_per_mol": 27, "gibbs_energy_of_reaction_kj_per_mol": -24}
{"reaction": "CC(C)C(CO)CO -> C=C(C)C(CO)CO + hydrogen ([H][H])", "type": "reverse of the hydrogenation of the C=C bond", "reaction_enthalpy_kj_per_mol": 115, "gibbs_energy_of_reaction_kj_per_mol": 80}
{"reaction": "CC(C)(Cl)C(CO)CO -> C=C(C)C(CO)CO + hydrogen chloride (Cl)", "type": "reverse of the addition of hydrogen chloride to the C=C bond", "reaction_enthalpy_kj_per_mol": 67, "gibbs_energy_of_reaction_kj_per_mol": 19}
{"reaction": "CC(CBr)C(CO)CO -> C=C(C)C(CO)CO + hydrogen bromide (Br)", "type": "reverse of the addition of hydrogen bromide to the C=C bond", "reaction_enthalpy_kj_per_mol": 66, "gibbs_energy_of_reaction_kj_per_mol": 20}
{"reaction": "CC(C)(Cl)C(CO)CO + hydrogen chloride (Cl) -> CC(C)C(CO)CO + chlorine (ClCl)", "type": "reverse of the chlorination of a saturated carbon", "reaction_enthalpy_kj_per_mol": 136, "gibbs_energy_of_reaction_kj_per_mol": 130}
{"reaction": "CC(C)C(C=O)CO + hydrogen ([H][H]) -> CC(C)C(CO)CO", "type": "reverse of the loss of hydrogen from the alcohol", "reaction_enthalpy_kj_per_mol": -69, "gibbs_energy_of_reaction_kj_per_mol": -31}
{"reaction": "C=C(CO)C(C)C + water (O) -> CC(C)C(CO)CO", "type": "reverse of the loss of water", "reaction_enthalpy_kj_per_mol": -34, "gibbs_energy_of_reaction_kj_per_mol": 15}
{"reaction": "ethane (CC) + CCC(CO)CO -> CC(C)C(CO)CO + methane (C)", "type": "reverse of the exchange of groups with methane", "reaction_enthalpy_kj_per_mol": -14, "gibbs_energy_of_reaction_kj_per_mol": -9}
{"reaction": "ethanol (CCO) + CP(C)CCO -> CP(C)C(CO)CO + methane (C)", "type": "reverse of the exchange of groups with methane", "reaction_enthalpy_kj_per_mol": -19, "gibbs_energy_of_reaction_kj_per_mol": -5}
{"reaction": "CC(CO)P(C)C + methanol (CO) -> CP(C)C(CO)CO + methane (C)", "type": "reverse of the exchange of groups with methane", "reaction_enthalpy_kj_per_mol": -31, "gibbs_energy_of_reaction_kj_per_mol": -19}
{"reaction": "CP(C)C(C=O)CO + hydrogen ([H][H]) -> CP(C)C(CO)CO", "type": "reverse of the loss of hydrogen from the alcohol", "reaction_enthalpy_kj_per_mol": -69, "gibbs_energy_of_reaction_kj_per_mol": -30}
{"reaction": "CP(CCl)C(CO)CO + hydrogen chloride (Cl) -> CP(C)C(CO)CO + chlorine (ClCl)", "type": "reverse of the chlorination of a saturated carbon", "reaction_enthalpy_kj_per_mol": 110, "gibbs_energy_of_reaction_kj_per_mol": 109}